Computed interaction energies (isolated molecules, molecules kept rigid in the shapes that they have in contact, zero with the same shapes far apart, ±0.1 kcal/mol):

[OH3+] and ClC(Cl)Cl, H···Cl:

distance (Å)	interaction energy (kcal/mol)
1.70	-12.3
1.90	-19.6
2.10	-21.3
2.30	-20.3
2.50	-18.4
2.80	-15.0
3.10	-12.1
3.60	-8.4
4.10	-6.0
5.10	-3.4
6.10	-2.0
8.10	-1.0

FC(F)C1C=C1 and S, C···S:

distance (Å)	interaction energy (kcal/mol)
3.16	-1.7
3.36	-2.6
3.56	-2.8
3.76	-2.6
3.96	-2.4
4.26	-1.9
4.56	-1.5
5.06	-0.9
5.56	-0.6
6.56	-0.3
7.56	-0.2
9.56	-0.1

N#CC=O and CNC(C)=O, C···O:

distance (Å)	interaction energy (kcal/mol)
2.53	-5.4
2.73	-8.1
2.93	-8.8
3.13	-8.4
3.33	-7.6
3.63	-6.2
3.93	-4.9
4.43	-3.3
4.93	-2.3
5.93	-1.2
6.93	-0.6
8.93	-0.3

CS[C@@H](C)CO and OC=O, O···H:

distance (Å)	interaction energy (kcal/mol)
1.30	-3.1
1.50	-11.3
1.70	-13.0
1.90	-12.1
2.10	-10.4
2.40	-7.7
2.70	-5.6
3.20	-3.3
3.70	-2.1
4.70	-0.9
5.70	-0.5
7.70	-0.2

C[C@@H](C=O)CN and C#N, N···H:

distance (Å)	interaction energy (kcal/mol)
1.68	-3.3
1.88	-6.1
2.08	-6.8
2.28	-6.4
2.48	-5.7
2.78	-4.4
3.08	-3.3
3.58	-2.0
4.08	-1.3
5.08	-0.5
6.08	-0.2
8.08	-0.1

CB(C)CC=O and S, O···S:

distance (Å)	interaction energy (kcal/mol)
3.09	-2.5
3.29	-4.3
3.49	-4.7
3.69	-4.4
3.89	-4.0
4.19	-3.1
4.49	-2.4
4.99	-1.5
5.49	-0.9
6.49	-0.4
7.49	-0.2
9.49	-0.1